## Calculated reaction enthalpies from bond strengths (isolated molecules, 298.15 K, bond dissociation enthalpies in kcal/mol, ±0.5 kcal/mol)

CCCC(C)S + ClCl → CCCCl + CC(S)Cl
Broken: C-C in CCCC(C)S 83.1, Cl-Cl in ClCl 57.8
Formed: C-Cl in CCCCl 85.1, C-Cl in CC(S)Cl 77.3
ΔH = 140.9 - 162.4 = -21.5 kcal/mol